**Tautomeric equilibria (computed, isolated molecules, 298.15 K, ±1.9 kJ/mol)**

tautomer A: tautomer B; ΔH (A to B) (kJ/mol); ΔG (A to B) (kJ/mol)
CC(C)(C)CC(=O)Cc1ccccc1: CC(C)(C)C=C(O)Cc1ccccc1; 49; 48
CC(C)(C)CC(=O)Cc1ccccc1: CC(C)(C)CC(O)=Cc1ccccc1; 31; 32
CC(C)CC(=O)CC(C)(C)C: CC(C)C=C(O)CC(C)(C)C; 46; 45
CC(C)CC(=O)CC(C)(C)C: CC(C)CC(O)=CC(C)(C)C; 51; 50
CC(C)CC(=O)CC(N)=O: CC(C)C=C(O)CC(N)=O; 38; 38
CC(C)CC(=O)CC(N)=O: CC(C)C=C(O)C=C(N)O; 117; 118
CC(C)CC(=O)CC(N)=O: CC(C)CC(=O)CC(=N)O; 55; 54
CC(C)CC(=O)CC(N)=O: CC(C)C=C(O)CC(=N)O; 97; 97
CC(C)CC(=O)CC1CC1: CC(C)CC(O)=CC1CC1; 35; 36
CC(C)CC(=O)CC1CC1: CC(C)C=C(O)CC1CC1; 45; 46
CC(C)CC(=O)CCN: CC(C)C=C(O)CCN; 37; 39
CC(C)CC(=O)CCN: CC(C)CC(O)=CCN; 31; 32
CC(C)CC(=O)CN: CC(C)CC(O)C=N; 32; 36
CC(C)CC(=O)CN: CC(C)CC(O)=CN; 36; 37
CC(C)CC(=O)CN: CC(C)C=C(O)CN; 39; 42
CC(C)CC(=O)COO: CC(C)C=C(O)COO; 46; 43
CC(C)CC(=O)COO: CC(C)CC(O)=COO; 36; 32
CC(C)CC(=O)CP(=O)(O)O: CC(C)C=C(O)CP(=O)(O)O; 44; 41
CC(C)CC(=O)CP(=O)(O)O: CC(C)CC(O)=CP(=O)(O)O; 14; 13
CC(C)CC(=O)CS: CC(C)CC(O)C=S; 56; 58
CC(C)CC(=O)CS: CC(C)CC(O)=CS; 23; 25
CC(C)CC(=O)CS: CC(C)C=C(O)CS; 40; 41
CC(C)CC(=O)C[N+](=O)[O-]: CC(C)C=C(O)C=[N+]([O-])O; 55; 57
CC(C)CC(=O)C[N+](=O)[O-]: CC(C)C=C(O)C[N+](=O)[O-]; 31; 32
CC(C)CC(=O)C[N+](=O)[O-]: CC(C)CC(O)=C=[N+]([O-])O; 193; 193
CC(C)CC(=O)C[N+](=O)[O-]: CC(C)CC(O)=C[N+](=O)[O-]; -5; 0
CCC(=O)CB(O)O: CC=C(O)CB(O)O; 56; 54
CCC(=O)CB(O)O: CCC(O)=CB(O)O; 31; 32
CCC(=O)CC#N: CCC(O)=CC#N; 14; 18
CCC(=O)CC#N: CC=C(O)CC#N; 39; 39